**Electron affinities of radicals, computed (gas phase, 298.15 K, ±2 kJ/mol)**

| radical | anion | electron affinity (kJ/mol) |
| --- | --- | --- |
| O=C([CH]C(O)CF)OO | O=C([CH-]C(O)CF)OO | 263 |
| [O]C(CF)CC(=O)OO | O=C(CC([O-])CF)OO | 280 |
| [O]OC(=O)CC(O)CF | O=C(CC(O)CF)O[O-] | 262 |